Calculated geometry of CN(C)/C=C\[C@H]1C[C@H]1CN, C8H16N2 (gas phase, Å, at the energy minimum):

26
CN(C)/C=C\[C@H]1C[C@H]1CN C8H16N2
H -1.50 0.78 -0.07
H -0.53 -1.21 -1.08
C 0.65 -1.37 2.47
C -0.08 -0.71 -1.93
H 0.81 -1.26 -2.25
N -2.13 0.48 0.67
C 1.12 0.91 -0.55
H 0.85 -2.38 2.82
H -0.67 0.93 2.18
H 1.63 1.86 -0.65
C 0.51 1.46 -2.79
H 0.67 2.50 -2.51
C -1.37 0.14 1.87
H -0.34 1.42 -3.46
H 0.96 -0.58 3.14
C 0.77 -1.09 1.00
H -1.21 -1.99 1.44
H -2.75 1.26 0.86
H 2.07 0.65 1.24
C 1.37 0.20 0.56
C -0.59 -1.13 1.67
H -0.80 -0.71 -2.75
H 0.99 -1.96 0.38
H 1.40 1.11 -3.33
H -2.08 -0.00 2.69
N 0.24 0.67 -1.60

Rotational constants (GHz): 2.059, 0.891, 0.763